Electron affinities of radicals, calculated (gas phase, 298.15 K, from a machine-learned potential, ±3 kJ/mol)

radical: anion; electron affinity (kJ/mol)
[CH2]C(=O)c1cnc2nccnc2n1: [CH2-]C(=O)c1cnc2nccnc2n1; 245.1
[CH2]C(=O)c1cncnc1N(CC1CSCS1)C(F)F: [CH2-]C(=O)c1cncnc1N(CC1CSCS1)C(F)F; 279.8